Enthalpies of isomers (computed, gas phase, 298.15 K):

C15H22N2O4S2 (±1.4 kJ/mol)

isomer,enthalpy above the lowest of these (kJ/mol)
COc1ccc(N(C)[C@H]2CSCC[C@@H]2C(C)=O)c(S(N)(=O)=O)c1,14
COc1ccc(N(C)[C@H]2CSCC[C@H]2C(C)=O)c(S(N)(=O)=O)c1,0

C4H7ClO (±1.2 kJ/mol)

isomer,enthalpy above the lowest of these (kJ/mol)
O=CCCCCl,25
CC[C@H](Cl)C=O,29
ClCC[C@H]1CO1,122
C[C@H](C=O)CCl,26
CC(=O)CCCl,0

C6H9F3O (±0.8 kJ/mol)

isomer,enthalpy above the lowest of these (kJ/mol)
O[C@H]1CCC[C@H]1C(F)(F)F,5
O[C@H]1CCC[C@@H]1C(F)(F)F,0

C6H11BrO4 (±2 kJ/mol)

isomer,enthalpy above the lowest of these (kJ/mol)
COC(Br)(COC(C)=O)OC,5
COC(=O)CC(Br)(OC)OC,13
COC(CBr)(OC)OC(C)=O,0

C6H12BNO (±1.7 kJ/mol)

isomer,enthalpy above the lowest of these (kJ/mol)
C=CCCBNC(C)=O,0
NC(=O)CBC1CCC1,134

C15H23F2N3 (±1.3 kJ/mol)

isomer,enthalpy above the lowest of these (kJ/mol)
CC(C)[C@]1(CCc2nccnn2)CCC[C@@H](C(F)F)C1,21
CC(C)[C@]1(CCc2nccnn2)CCC[C@H](C(F)F)C1,0

C12H15NO3 (±1.1 kJ/mol)

isomer,enthalpy above the lowest of these (kJ/mol)
Cc1ccc(CC(=O)O/N=C/CCO)cc1,0
Cc1ccc(CC(=O)O/N=C\CCO)cc1,3

C8H15FO2 (±2 kJ/mol)

isomer,enthalpy above the lowest of these (kJ/mol)
O[C@H](CCF)[C@H](O)C1CCC1,131
CC(C)(C)CC(=O)C[C@H](O)F,0